Computed tautomeric equilibria (gas phase, 298.15 K, machine-learned potential, ±0.4 kcal/mol):

tautomer A: tautomer B; ΔH (A to B) (kcal/mol); ΔG (A to B) (kcal/mol)
CC(=O)OCOC(C)=O: C=C(O)OCOC(C)=O; 24.8; 26.0
CC(=O)OCOC(C)=O: C=C(O)OCOC(=C)O; 51.0; 52.3